# Conformers, computed (isolated molecules, atoms numbered as in the SMILES, hydrogens last, ±0.1 kcal/mol)

## Nc1cc(CC(=O)O)on1

{"conformer": "1", "shape": "H11-N1-C2-C3 -168°; C3-C4-C5-C6 4°; C4-C5-C6-O7 1°; C5-C6-O8-H16 -180°", "delta_e_kcal_per_mol": 0.00}
{"conformer": "2", "shape": "H11-N1-C2-C3 -169°; C3-C4-C5-C6 116°; C4-C5-C6-O7 139°; C5-C6-O8-H16 -180°", "delta_e_kcal_per_mol": 1.11}
{"conformer": "3", "shape": "H11-N1-C2-C3 169°; C3-C4-C5-C6 -112°; C4-C5-C6-O7 142°; C5-C6-O8-H16 5°", "delta_e_kcal_per_mol": 2.46}
{"conformer": "4", "shape": "H11-N1-C2-C3 -168°; C3-C4-C5-C6 5°; C4-C5-C6-O7 -1°; C5-C6-O8-H16 0°", "delta_e_kcal_per_mol": 5.20}

## CCOCOCCCO

{"conformer": "1", "shape": "C1-C2-O3-C4 -179°; C2-O3-C4-O5 69°; O3-C4-O5-C6 67°; C4-O5-C6-C7 178°; O5-C6-C7-C8 -59°; hydrogen bond O9-H···O5 2.01 Å", "delta_e_kcal_per_mol": 0.00}
{"conformer": "2", "shape": "C1-C2-O3-C4 -70°; C2-O3-C4-O5 -161°; O3-C4-O5-C6 71°; C4-O5-C6-C7 -138°; O5-C6-C7-C8 57°; hydrogen bond O9-H···O3 1.97 Å", "delta_e_kcal_per_mol": 2.26}
{"conformer": "3", "shape": "C1-C2-O3-C4 -174°; C2-O3-C4-O5 -69°; O3-C4-O5-C6 180°; C4-O5-C6-C7 178°; O5-C6-C7-C8 -58°; hydrogen bond O9-H···O5 2.01 Å", "delta_e_kcal_per_mol": 2.32}
{"conformer": "4", "shape": "C1-C2-O3-C4 -177°; C2-O3-C4-O5 -72°; O3-C4-O5-C6 172°; C4-O5-C6-C7 -179°; O5-C6-C7-C8 57°; hydrogen bond O9-H···O5 1.98 Å", "delta_e_kcal_per_mol": 2.52}
{"conformer": "5", "shape": "C1-C2-O3-C4 78°; C2-O3-C4-O5 179°; O3-C4-O5-C6 73°; C4-O5-C6-C7 -136°; O5-C6-C7-C8 57°; hydrogen bond O9-H···O3 1.98 Å", "delta_e_kcal_per_mol": 2.63}